Calculated positions (Å), relaxed molecules. Atoms in the order of the SMILES, hydrogens last

N#CCC[C@](O)(C#N)CO:

18
N#CCC[C@](O)(C#N)CO
N 2.711 0.416 1.623
C 1.580 0.653 1.684
C 0.150 0.955 1.717
C -0.454 1.180 0.329
C -0.606 -0.061 -0.548
O -1.404 0.333 -1.638
C -1.289 -1.140 0.215
N -1.767 -2.003 0.818
C 0.717 -0.627 -1.078
O 0.443 -1.592 -2.077
H 0.017 1.857 2.314
H -0.364 0.147 2.238
H 0.133 1.907 -0.232
H -1.453 1.594 0.454
H -1.267 -0.332 -2.326
H 1.256 0.184 -1.564
H 1.332 -1.034 -0.278
H 0.264 -2.435 -1.651

Clc1ccc(Oc2ccccc2)s1:

20
Clc1ccc(Oc2ccccc2)s1
Cl 1.163 2.104 -4.604
C 0.441 1.045 -3.471
C 0.335 -0.308 -3.567
C -0.320 -0.875 -2.434
C -0.683 0.069 -1.526
O -1.376 -0.127 -0.375
C -0.671 -0.090 0.816
C 0.715 -0.112 0.881
C 1.327 -0.093 2.133
C 0.569 -0.058 3.294
C -0.821 -0.039 3.206
C -1.447 -0.054 1.968
S -0.248 1.674 -2.023
H 0.708 -0.870 -4.408
H -0.517 -1.926 -2.294
H 1.307 -0.142 -0.022
H 2.407 -0.111 2.189
H 1.052 -0.044 4.260
H -1.420 -0.010 4.105
H -2.523 -0.036 1.875